Calculated positions (Å), a relaxed molecule. Atoms in the order of the SMILES, hydrogens last

19
C6H8N2O2S
N 1.140 -2.163 0.294
S -0.001 -1.761 1.404
O -1.289 -2.072 0.872
O 0.434 -2.273 2.663
C 0.133 0.013 1.485
C -0.116 0.679 0.167
C -1.406 0.842 -0.328
C -1.577 1.461 -1.560
N -0.570 1.915 -2.311
C 0.663 1.750 -1.829
C 0.940 1.143 -0.610
H 0.730 -2.475 -0.574
H 1.801 -2.820 0.680
H 1.127 0.226 1.871
H -0.610 0.296 2.231
H -2.260 0.483 0.227
H -2.571 1.598 -1.965
H 1.470 2.123 -2.446
H 1.963 1.035 -0.275

Bonds of each atom but hydrogen, with their lengths:
N1: S2 1.642, H12 1.009, H13 1.009
S2: N1 1.642, O3 1.428, O4 1.427, C5 1.781
O3: S2 1.428
O4: S2 1.427
C5: S2 1.781, C6 1.498, H14 1.087, H15 1.090
C6: C5 1.498, C7 1.391, C11 1.391
C7: C6 1.391, C8 1.389, H16 1.080
C8: C7 1.389, N9 1.336, H17 1.082
N9: C8 1.336, C10 1.334
C10: N9 1.334, C11 1.390, H18 1.082
C11: C6 1.391, C10 1.390, H19 1.082

Double bonds: S2=O3, S2=O4
Aromatic bonds: C6:C7, C6:C11, C7:C8, C8:N9, N9:C10, C10:C11

SMILES: NS(=O)(=O)Cc1ccncc1